# Calculated conformers (isolated molecules, atoms numbered as in the SMILES, hydrogens last, machine-learned potential, ±0.1 kcal/mol)

## CSC[Si](C)(C)[C@@H]1C[C@@]1(NN)S(N)(=O)=O

| conformer | shape | ΔE (kcal/mol) |
| --- | --- | --- |
| 1 | C1-S2-C3-Si4 172°; S2-C3-Si4-C5 175°; C3-Si4-C7-C8 -114°; C8-C9-N10-N11 69°; C9-N10-N11-H31 78° | 0.00 |
| 2 | C1-S2-C3-Si4 -92°; S2-C3-Si4-C5 -67°; C3-Si4-C7-C8 129°; C8-C9-N10-N11 69°; C9-N10-N11-H31 -86° | 1.22 |
| 3 | C1-S2-C3-Si4 -92°; S2-C3-Si4-C5 57°; C3-Si4-C7-C8 -113°; C8-C9-N10-N11 65°; C9-N10-N11-H31 82° | 2.25 |
| 4 | C1-S2-C3-Si4 175°; S2-C3-Si4-C5 -63°; C3-Si4-C7-C8 -84°; C8-C9-N10-N11 -141°; C9-N10-N11-H31 166° | 2.30 |

## CSC[Si](C)(C)[C@@H]1C[C@]1(NN)S(N)(=O)=O

| conformer | shape | ΔE (kcal/mol) |
| --- | --- | --- |
| 1 | C1-S2-C3-Si4 176°; S2-C3-Si4-C5 174°; C3-Si4-C7-C8 123°; C8-C9-N10-N11 36°; C9-N10-N11-H31 -97° | 0.00 |
| 2 | C1-S2-C3-Si4 -60°; S2-C3-Si4-C5 177°; C3-Si4-C7-C8 145°; C8-C9-N10-N11 143°; C9-N10-N11-H31 34° | 0.35 |
| 3 | C1-S2-C3-Si4 95°; S2-C3-Si4-C5 179°; C3-Si4-C7-C8 125°; C8-C9-N10-N11 147°; C9-N10-N11-H31 36°; hydrogen bond N11-H···O14 2.17 Å | 1.34 |
| 4 | C1-S2-C3-Si4 -177°; S2-C3-Si4-C5 -63°; C3-Si4-C7-C8 -4°; C8-C9-N10-N11 136°; C9-N10-N11-H31 -158° | 1.35 |
| 5 | C1-S2-C3-Si4 90°; S2-C3-Si4-C5 71°; C3-Si4-C7-C8 125°; C8-C9-N10-N11 129°; C9-N10-N11-H31 78° | 2.24 |

## CSC[Si](C)(C)[C@@H]1C[C@@H]2[C@H](CC[C@@]2(CO)C(=O)C2CCCC2)O1

| conformer | shape | ΔE (kcal/mol) |
| --- | --- | --- |
| 1 | C1-S2-C3-Si4 -174°; S2-C3-Si4-C5 166°; C3-Si4-C7-C8 57°; C12-C13-C14-O15 177°; C13-C14-O15-H46 -155° | 0.00 |
| 2 | C1-S2-C3-Si4 175°; S2-C3-Si4-C5 176°; C3-Si4-C7-C8 -76°; C12-C13-C14-O15 53°; C13-C14-O15-H46 41°; hydrogen bond O15-H···O17 2.04 Å | 0.46 |
| 3 | C1-S2-C3-Si4 -173°; S2-C3-Si4-C5 -43°; C3-Si4-C7-C8 41°; C12-C13-C14-O15 173°; C13-C14-O15-H46 -180° | 0.90 |
| 4 | C1-S2-C3-Si4 -174°; S2-C3-Si4-C5 -166°; C3-Si4-C7-C8 44°; C12-C13-C14-O15 175°; C13-C14-O15-H46 64° | 1.38 |
| 5 | C1-S2-C3-Si4 -96°; S2-C3-Si4-C5 -61°; C3-Si4-C7-C8 174°; C12-C13-C14-O15 -57°; C13-C14-O15-H46 176° | 1.41 |

## CSC[Si](C)(C)[C@@H]1C[C@@H]2[C@H](CC[C@]2(CO)C(=O)C2CCCC2)O1

| conformer | shape | ΔE (kcal/mol) |
| --- | --- | --- |
| 1 | C1-S2-C3-Si4 180°; S2-C3-Si4-C5 165°; C3-Si4-C7-C8 57°; C12-C13-C14-O15 59°; C13-C14-O15-H46 74° | 0.00 |
| 2 | C1-S2-C3-Si4 -178°; S2-C3-Si4-C5 -57°; C3-Si4-C7-C8 -67°; C12-C13-C14-O15 166°; C13-C14-O15-H46 65°; hydrogen bond O15-H···O17 2.05 Å | 1.06 |
| 3 | C1-S2-C3-Si4 -177°; S2-C3-Si4-C5 65°; C3-Si4-C7-C8 55°; C12-C13-C14-O15 -65°; C13-C14-O15-H46 -69°; hydrogen bond O15-H···O17 2.10 Å | 1.17 |
| 4 | C1-S2-C3-Si4 89°; S2-C3-Si4-C5 65°; C3-Si4-C7-C8 -66°; C12-C13-C14-O15 -64°; C13-C14-O15-H46 60° | 3.03 |
| 5 | C1-S2-C3-Si4 -95°; S2-C3-Si4-C5 177°; C3-Si4-C7-C8 173°; C12-C13-C14-O15 -61°; C13-C14-O15-H46 -170° | 3.03 |